Calculated geometry and vibrations (isolated molecules, Å, at the energy minimum):

C[Si](C)(C)c1ccc(-c2ccccc2)o1, C13H16OSi

31
C[Si](C)(C)c1ccc(-c2ccccc2)o1 C13H16OSi
C -0.26 -2.92 3.04
Si 0.07 -2.44 1.27
C 1.81 -2.86 0.77
C -1.13 -3.28 0.12
C -0.17 -0.60 1.16
C -0.51 0.36 2.07
C -0.54 1.61 1.38
C -0.21 1.34 0.09
C -0.07 2.18 -1.10
C -0.28 3.56 -1.02
C -0.15 4.36 -2.14
C 0.21 3.79 -3.37
C 0.43 2.42 -3.45
C 0.29 1.62 -2.33
O 0.01 0.01 -0.06
H -0.14 -3.99 3.18
H -1.28 -2.66 3.34
H 0.43 -2.42 3.72
H 2.53 -2.40 1.45
H 1.98 -3.94 0.79
H 2.02 -2.50 -0.24
H -2.17 -3.08 0.40
H -0.99 -2.93 -0.91
H -0.99 -4.36 0.12
H -0.72 0.19 3.11
H -0.77 2.58 1.79
H -0.56 4.00 -0.07
H -0.31 5.42 -2.07
H 0.32 4.42 -4.24
H 0.70 1.98 -4.40
H 0.46 0.55 -2.40

Vibrational wavenumbers, cm⁻¹: 18, 27, 59, 76, 106, 140, 146, 161, 168, 181, 189, 201, 245, 275, 309, 341, 406, 430, 475, 496, 626, 639, 641, 678, 680, 692, 701, 708, 709, 771, 772, 776, 803, 854, 865, 866, 869, 870, 930, 938, 954, 988, 1004, 1016, 1036, 1046, 1084, 1100, 1161, 1173, 1200, 1224, 1288, 1288, 1295, 1303, 1314, 1353, 1373, 1456, 1460, 1462, 1469, 1469, 1478, 1482, 1511, 1544, 1611, 1635, 1658, 3029, 3029, 3030, 3111, 3112, 3114, 3116, 3117, 3118, 3181, 3188, 3197, 3207, 3213, 3248, 3265
Zero-point energy: 661.2 kJ/mol
Entropy at 298.15 K (vibrations below 60 cm^-1 counted as 60): 535.2 J/(mol K)
Rotational constants (GHz): 1.322, 0.254, 0.228

C[Si](C)(C)c1ccc(-c2cccs2)o1, C11H14OSSi

28
C[Si](C)(C)c1ccc(-c2cccs2)o1 C11H14OSSi
C -3.54 -0.00 -1.37
Si -1.90 0.82 -1.00
C -2.12 2.27 0.15
C -1.06 1.38 -2.57
C -0.84 -0.46 -0.17
C -1.05 -1.77 0.17
C 0.15 -2.25 0.79
C 1.02 -1.19 0.78
C 2.37 -1.03 1.25
C 3.16 0.09 1.19
C 4.44 -0.10 1.76
C 4.62 -1.37 2.23
S 3.22 -2.33 2.00
O 0.44 -0.11 0.21
H -4.22 0.70 -1.85
H -3.41 -0.85 -2.04
H -4.01 -0.36 -0.46
H -2.73 3.05 -0.32
H -2.62 1.97 1.07
H -1.16 2.71 0.41
H -0.08 1.81 -2.35
H -0.92 0.55 -3.26
H -1.66 2.14 -3.08
H -1.95 -2.33 0.00
H 0.35 -3.23 1.18
H 2.81 1.02 0.76
H 5.20 0.66 1.81
H 5.49 -1.80 2.71

Vibrational wavenumbers, cm⁻¹: 21, 29, 59, 78, 112, 130, 147, 162, 169, 174, 190, 200, 255, 260, 317, 343, 425, 453, 495, 576, 637, 641, 654, 680, 683, 705, 707, 708, 764, 772, 774, 798, 845, 863, 865, 867, 869, 869, 909, 917, 952, 1028, 1043, 1072, 1101, 1156, 1214, 1254, 1288, 1289, 1293, 1296, 1357, 1390, 1456, 1460, 1461, 1465, 1469, 1470, 1478, 1522, 1558, 1642, 3028, 3029, 3029, 3110, 3111, 3113, 3116, 3118, 3118, 3218, 3233, 3246, 3257, 3260
Zero-point energy: 573.2 kJ/mol
Entropy at 298.15 K (vibrations below 60 cm^-1 counted as 60): 531.6 J/(mol K)
Rotational constants (GHz): 1.378, 0.253, 0.229

C[Si](C)(C)c1ccc(-c2ccncc2)o1, C12H15NOSi

30
C[Si](C)(C)c1ccc(-c2ccncc2)o1 C12H15NOSi
C 3.49 -0.92 -1.81
Si 1.93 -1.41 -0.91
C 2.32 -2.25 0.70
C 0.87 -2.53 -1.96
C 0.99 0.16 -0.56
C 1.21 1.48 -0.81
C 0.11 2.21 -0.28
C -0.73 1.28 0.27
C -2.01 1.38 0.96
C -2.62 2.62 1.17
C -3.84 2.66 1.83
N -4.48 1.58 2.29
C -3.88 0.41 2.08
C -2.67 0.25 1.43
O -0.21 0.04 0.11
H 3.27 -0.41 -2.75
H 4.12 -0.27 -1.20
H 4.08 -1.81 -2.06
H 2.95 -1.62 1.34
H 1.40 -2.48 1.25
H 2.85 -3.20 0.54
H 0.63 -2.06 -2.92
H 1.37 -3.47 -2.16
H -0.07 -2.74 -1.46
H 2.07 1.89 -1.32
H -0.05 3.27 -0.31
H -2.16 3.54 0.83
H -4.32 3.61 2.00
H -4.41 -0.46 2.45
H -2.24 -0.73 1.29

Vibrational wavenumbers, cm⁻¹: 20, 32, 59, 78, 106, 138, 149, 163, 171, 180, 189, 202, 244, 274, 309, 339, 382, 428, 475, 518, 640, 641, 676, 679, 681, 693, 708, 710, 749, 773, 776, 806, 838, 866, 866, 870, 873, 883, 943, 954, 981, 1004, 1006, 1037, 1086, 1093, 1107, 1157, 1223, 1242, 1253, 1289, 1290, 1297, 1314, 1342, 1378, 1446, 1456, 1460, 1461, 1469, 1470, 1478, 1508, 1540, 1593, 1623, 1655, 3028, 3029, 3029, 3110, 3111, 3113, 3117, 3118, 3118, 3172, 3174, 3200, 3216, 3249, 3264
Zero-point energy: 630.4 kJ/mol
Entropy at 298.15 K (vibrations below 60 cm^-1 counted as 60): 533.4 J/(mol K)
Rotational constants (GHz): 1.333, 0.253, 0.228

C[Si](C)(C)c1ccc(C#N)o1, C8H11NOSi

22
C[Si](C)(C)c1ccc(C#N)o1 C8H11NOSi
C -1.52 -1.84 0.89
Si -1.10 -0.11 0.33
C -1.31 1.13 1.70
C -2.09 0.39 -1.16
C 0.71 -0.15 -0.16
C 1.67 -1.12 -0.17
C 2.88 -0.54 -0.65
C 2.58 0.76 -0.89
C 3.37 1.84 -1.38
N 4.02 2.70 -1.78
O 1.28 1.03 -0.60
H -1.37 -2.56 0.08
H -0.91 -2.14 1.74
H -2.57 -1.89 1.19
H -0.73 0.85 2.58
H -1.00 2.12 1.38
H -2.36 1.19 2.00
H -1.97 -0.32 -1.98
H -3.15 0.45 -0.92
H -1.78 1.37 -1.52
H 1.52 -2.15 0.13
H 3.83 -1.01 -0.79

Vibrational wavenumbers, cm⁻¹: 26, 76, 79, 146, 150, 155, 165, 170, 194, 198, 201, 284, 299, 399, 468, 549, 587, 639, 643, 665, 683, 710, 712, 773, 778, 817, 867, 869, 872, 885, 952, 981, 1035, 1148, 1214, 1254, 1292, 1292, 1299, 1359, 1456, 1460, 1461, 1469, 1470, 1478, 1512, 1604, 2282, 3030, 3031, 3031, 3113, 3114, 3115, 3117, 3120, 3120, 3256, 3274
Zero-point energy: 445.0 kJ/mol
Entropy at 298.15 K (vibrations below 60 cm^-1 counted as 60): 474.8 J/(mol K)
Rotational constants (GHz): 1.910, 0.530, 0.477